**Conformers of CCCc1ccccc1F (computed, isolated molecules, atoms numbered as in the SMILES, hydrogens last, from a machine-learned potential, ±0.4 kJ/mol)**

{"conformer": "1", "shape": "C1-C2-C3-C4 179°; C2-C3-C4-C5 97°", "relative_energy_kj_per_mol": 0.0}
{"conformer": "2", "shape": "C1-C2-C3-C4 63°; C2-C3-C4-C5 -103°", "relative_energy_kj_per_mol": 0.2}